**Deprotonation enthalpies of C#CCc1nnc(OC)o1 (calculated, isolated molecules, 298.15 K, ±0.5 kcal/mol)**

| ion formed | atom | deprotonation enthalpy (kcal/mol) |
| --- | --- | --- |
| [C-]#CCc1nnc(OC)o1 | C | 372.2 |